A molecule relaxed and distorted, calculated positions (Å). Atoms in the order of the SMILES, hydrogens last

# CN(C)[C@@H]1CC[C@@H]1OC(F)(F)F

0.435 eV higher:
atom x y z
C1 1.448 -0.879 2.069
N2 0.339 -0.741 1.202
C3 -0.275 -2.072 0.841
C4 0.789 -0.081 -0.035
C5 1.245 1.368 -0.015
C6 0.565 1.610 -1.345
C7 -0.260 0.346 -1.048
O8 -1.503 0.652 -0.383
C9 -2.574 0.778 -1.186
F10 -2.875 -0.355 -1.812
F11 -3.671 1.109 -0.411
F12 -2.409 1.716 -2.135
H13 2.248 -1.495 1.703
H14 1.085 -1.349 3.037
H15 1.883 0.107 2.354
H16 -1.072 -1.917 0.202
H17 0.492 -2.740 0.384
H18 -0.609 -2.502 1.778
H19 1.520 -0.696 -0.574
H20 2.324 1.581 0.126
H21 0.699 1.888 0.850
H22 1.249 1.439 -2.185
H23 0.029 2.547 -1.470
H24 -0.506 -0.317 -1.867

Relaxed:
atom x y z
C1 1.434 -0.879 2.092
N2 0.331 -0.745 1.160
C3 -0.248 -2.041 0.856
C4 0.772 -0.093 -0.042
C5 1.244 1.371 0.039
C6 0.551 1.607 -1.325
C7 -0.288 0.340 -1.075
O8 -1.512 0.642 -0.386
C9 -2.581 0.779 -1.172
F10 -2.888 -0.352 -1.826
F11 -3.616 1.110 -0.421
F12 -2.426 1.723 -2.111
H13 2.246 -1.509 1.694
H14 1.074 -1.326 3.015
H15 1.844 0.104 2.323
H16 -1.100 -1.918 0.191
H17 0.478 -2.720 0.380
H18 -0.597 -2.504 1.776
H19 1.525 -0.694 -0.584
H20 2.312 1.557 0.107
H21 0.721 1.888 0.841
H22 1.228 1.461 -2.164
H23 -0.006 2.527 -1.461
H24 -0.497 -0.329 -1.906